## Computed enthalpies of homolysis (isolated molecules, 298.15 K, some bonds left out, ±0.6 kcal/mol)

### CSc1ccc2c(C#N)c[nH]c2c1

bond: radicals formed | enthalpy of homolysis (kcal/mol)
C-S: [CH3] + N#Cc1c[nH]c2cc([S])ccc12 | 65.6
C-S: C[S] + N#Cc1c[nH]c2c[c]ccc12 | 86.0
N-H: CSc1ccc2c(c1)[N]C=C2C#N + [H] | 89.5
C-H: [CH2]Sc1ccc2c(C#N)c[nH]c2c1 + [H] | 93.2
C-H: CSc1[c]cc2c(C#N)c[nH]c2c1 + [H] | 112.4
C-H: CSc1[c]c2[nH]cc(C#N)c2cc1 + [H] | 113.1
C-H: CSc1c[c]c2c(C#N)c[nH]c2c1 + [H] | 114.2
C-H: CSc1ccc2c(C#N)[c][nH]c2c1 + [H] | 120.7
C-C: CSc1ccc2[c]c[nH]c2c1 + [C]#N | 142.5

### COc1cccnc1S(C)(=O)=O

C-O: [CH3] + CS(=O)(=O)c1ncccc1[O] | 68.9
C-S: COc1[c]nccc1 + C[S](=O)=O | 72.2
C-S: COc1cccnc1[S](=O)=O + [CH3] | 73.2
C-H: [CH2]Oc1cccnc1S(C)(=O)=O + [H] | 98.6
C-O: C[O] + CS(=O)(=O)c1[c]cccn1 | 101.6
C-H: [CH2]S(=O)(=O)c1ncccc1OC + [H] | 105.2
C-H: COc1cc[c]nc1S(C)(=O)=O + [H] | 109.9
C-H: COc1[c]ccnc1S(C)(=O)=O + [H] | 112.5
C-H: COc1c[c]cnc1S(C)(=O)=O + [H] | 113.3

### COc1cncc(C(C)C)c1

C-O: [CH3] + CC(C)c1cncc([O])c1 | 65.4
C-C: C[CH]c1cncc(OC)c1 + [CH3] | 76.4
C-H: COc1cncc([C](C)C)c1 + [H] | 86.9
C-H: [CH2]Oc1cncc(C(C)C)c1 + [H] | 97.7
C-C: COc1c[c]cnc1 + C[CH]C | 101.1
C-O: C[O] + CC(C)c1c[c]cnc1 | 101.3
C-H: [CH2]C(C)c1cncc(OC)c1 + [H] | 101.6
C-H: COc1[c]ncc(C(C)C)c1 + [H] | 105.6
C-H: COc1cn[c]c(C(C)C)c1 + [H] | 107.1
C-H: COc1[c]c(C(C)C)cnc1 + [H] | 111.5

### CCC(Br)NC(=O)c1ccccc1

C-Br: CC[CH]NC(=O)c1ccccc1 + [Br] | 65.6
C-C: [CH2]C + O=C(N[CH]Br)c1ccccc1 | 86.6
C-N: CC[CH]Br + [NH]C(=O)c1ccccc1 | 94.8
C-N: CCC([NH])Br + O=[C]c1ccccc1 | 95.4
C-H: CC[C](Br)NC(=O)c1ccccc1 + [H] | 96.0
C-H: [CH2]CC(Br)NC(=O)c1ccccc1 + [H] | 101.8
C-C: CCC(Br)N[C]=O + [c]1ccccc1 | 102.3
N-H: CCC(Br)[N]C(=O)c1ccccc1 + [H] | 105.6
C-H: CCC(Br)NC(=O)c1[c]cccc1 + [H] | 110.6
C-H: CCC(Br)NC(=O)c1c[c]ccc1 + [H] | 112.9
C-H: CCC(Br)NC(=O)c1cc[c]cc1 + [H] | 113.0

### COc1nnccc1C(Br)(NN)OC1(C(N)=O)CCCCCCC1

C-Br: COc1nnccc1[C](NN)OC1(C(N)=O)CCCCCCC1 + [Br] | 51.5
C-N: COc1nnccc1[C](Br)OC1(C(N)=O)CCCCCCC1 + [NH]N | 55.2
C-O: COc1nnccc1[C](Br)NN + NC(=O)C1([O])CCCCCCC1 | 65.0
C-O: [CH3] + NNC(Br)(OC1(C(N)=O)CCCCCCC1)c1ccnnc1[O] | 75.7
C-C: COc1nnccc1C(Br)(NN)O[C]1CCCCCCC1 + N[C]=O | 77.1
N-H: COc1nnccc1C(Br)([N]N)OC1(C(N)=O)CCCCCCC1 + [H] | 79.5
N-H: COc1nnccc1C(Br)(N[NH])OC1(C(N)=O)CCCCCCC1 + [H] | 83.1
C-C: COc1[c]ccnn1 + NN[C](Br)OC1(C(N)=O)CCCCCCC1 | 90.5
C-H: COc1nnccc1C(Br)(NN)OC1(C(N)=O)C[CH]CCCCC1 + [H] | 94.4
C-H: COc1nnccc1C(Br)(NN)OC1(C(N)=O)CC[CH]CCCC1 + [H] | 94.6
C-H: COc1nnccc1C(Br)(NN)OC1(C(N)=O)CCC[CH]CCC1 + [H] | 94.8
C-H: COc1nnccc1C(Br)(NN)OC1(C(N)=O)[CH]CCCCCC1 + [H] | 95.4
C-H: [CH2]Oc1nnccc1C(Br)(NN)OC1(C(N)=O)CCCCCCC1 + [H] | 99.2
C-N: COc1nnccc1C(Br)(NN)OC1([C]=O)CCCCCCC1 + [NH2] | 102.1
C-O: C[O] + NNC(Br)(OC1(C(N)=O)CCCCCCC1)c1[c]nncc1 | 104.3
C-H: COc1nn[c]cc1C(Br)(NN)OC1(C(N)=O)CCCCCCC1 + [H] | 110.2
C-H: COc1nnc[c]c1C(Br)(NN)OC1(C(N)=O)CCCCCCC1 + [H] | 111.9
N-H: COc1nnccc1C(Br)(NN)OC1(C([NH])=O)CCCCCCC1 + [H] | 113.0

### O=[N+]([O-])C1CCC(Cc2ccccc2)CC1

C-N: O=[N+][O-] + [CH]1CCC(Cc2ccccc2)CC1 | 63.3
C-C: O=[N+]([O-])C1CC[CH]CC1 + [CH2]c1ccccc1 | 77.9
C-H: O=[N+]([O-])C1CCC([CH]c2ccccc2)CC1 + [H] | 88.7
C-H: O=[N+]([O-])[C]1CCC(Cc2ccccc2)CC1 + [H] | 94.4
C-H: O=[N+]([O-])C1CC[C](Cc2ccccc2)CC1 + [H] | 97.8
C-H: O=[N+]([O-])C1C[CH]C(Cc2ccccc2)CC1 + [H] | 99.5
C-H: O=[N+]([O-])C1[CH]CC(Cc2ccccc2)CC1 + [H] | 100.5
C-C: [CH2]C1CCC([N+](=O)[O-])CC1 + [c]1ccccc1 | 103.5
C-H: O=[N+]([O-])C1CCC(Cc2[c]cccc2)CC1 + [H] | 112.5
C-H: O=[N+]([O-])C1CCC(Cc2c[c]ccc2)CC1 + [H] | 112.6
C-H: O=[N+]([O-])C1CCC(Cc2cc[c]cc2)CC1 + [H] | 113.0